## Conformers (computed, isolated molecules, atoms numbered as in the SMILES, hydrogens last, from a machine-learned potential, ±0.1 kcal/mol)

### C[S@](=O)[C@@H]1CC[C@H](C(N)=O)CC1

conformer	shape	energy above the lowest (kcal/mol)
1	C1-S2-C4-C5 -68°; C6-C7-C8-N9 -178°; C7-C8-N9-H22 -173°; S2 on C4 equatorial; C8 on C7 axial	0.00
2	C1-S2-C4-C5 -176°; C6-C7-C8-N9 -63°; C7-C8-N9-H22 0°; S2 on C4 axial; C8 on C7 equatorial	0.31
3	C1-S2-C4-C5 -78°; C6-C7-C8-N9 143°; C7-C8-N9-H22 4°; S2 on C4 axial; C8 on C7 equatorial	0.65
4	C1-S2-C4-C5 56°; C6-C7-C8-N9 169°; C7-C8-N9-H22 -14°; S2 on C4 equatorial; C8 on C7 axial	0.90
5	C1-S2-C4-C5 -70°; C6-C7-C8-N9 59°; C7-C8-N9-H22 171°; S2 on C4 equatorial; C8 on C7 axial	0.91

### C[S@](=O)[C@@H]1CC[C@@H](C(N)=O)CC1

conformer	shape	energy above the lowest (kcal/mol)
1	C1-S2-C4-C5 -178°; C6-C7-C8-N9 -117°; C7-C8-N9-H22 178°; S2 on C4 equatorial; C8 on C7 equatorial	0.00
2	C1-S2-C4-C5 65°; C6-C7-C8-N9 -110°; C7-C8-N9-H22 176°; S2 on C4 equatorial; C8 on C7 equatorial	1.13
3	C1-S2-C4-C5 -79°; C6-C7-C8-N9 -66°; C7-C8-N9-H22 -172°; S2 on C4 axial; C8 on C7 axial	2.18
4	C1-S2-C4-C5 -165°; C6-C7-C8-N9 -67°; C7-C8-N9-H22 -174°; S2 on C4 axial; C8 on C7 axial	2.35

### O=S(=O)(CCc1ccccc1)NCCl

conformer	shape	energy above the lowest (kcal/mol)
1	O1-S2-C4-C5 -169°; S2-C4-C5-C6 -63°; C4-C5-C6-C7 104°; O1-S2-N12-C13 -30°; S2-N12-C13-Cl14 -81°	0.00
2	O1-S2-C4-C5 -175°; S2-C4-C5-C6 -179°; C4-C5-C6-C7 -86°; O1-S2-N12-C13 41°; S2-N12-C13-Cl14 85°	1.68
3	O1-S2-C4-C5 -66°; S2-C4-C5-C6 -180°; C4-C5-C6-C7 -89°; O1-S2-N12-C13 168°; S2-N12-C13-Cl14 85°	2.49
4	O1-S2-C4-C5 -65°; S2-C4-C5-C6 179°; C4-C5-C6-C7 8°; O1-S2-N12-C13 171°; S2-N12-C13-Cl14 85°	3.82
5	O1-S2-C4-C5 172°; S2-C4-C5-C6 62°; C4-C5-C6-C7 -107°; O1-S2-N12-C13 42°; S2-N12-C13-Cl14 -137°	3.83

### CCOc1c(CCc2cnoc2Cl)nnc(/C=N/O)c1CCO

conformer	shape	energy above the lowest (kcal/mol)
1	C1-C2-O3-C4 166°; C2-O3-C4-C5 82°; C4-C5-C6-C7 -126°; C5-C6-C7-C8 61°; C6-C7-C8-C9 -82°; hydrogen bond O23-H···N18 2.00 Å	0.00
2	C1-C2-O3-C4 -138°; C2-O3-C4-C5 -50°; C4-C5-C6-C7 -84°; C5-C6-C7-C8 65°; C6-C7-C8-C9 -92°; hydrogen bond O23-H···N18 2.06 Å	0.36
3	C1-C2-O3-C4 173°; C2-O3-C4-C5 -88°; C4-C5-C6-C7 -94°; C5-C6-C7-C8 62°; C6-C7-C8-C9 82°	1.14
4	C1-C2-O3-C4 178°; C2-O3-C4-C5 -81°; C4-C5-C6-C7 115°; C5-C6-C7-C8 -180°; C6-C7-C8-C9 -92°; hydrogen bond O23-H···N18 2.02 Å	1.28
5	C1-C2-O3-C4 151°; C2-O3-C4-C5 69°; C4-C5-C6-C7 150°; C5-C6-C7-C8 -61°; C6-C7-C8-C9 95°	2.02

### CO[C@H](Br)Cc1ccc(C)cc1

conformer	shape	energy above the lowest (kcal/mol)
1	C1-O2-C3-Br4 -73°; O2-C3-C5-C6 -69°; C3-C5-C6-C7 -95°	0.00
2	C1-O2-C3-Br4 -69°; O2-C3-C5-C6 -171°; C3-C5-C6-C7 -103°	0.48
3	C1-O2-C3-Br4 -68°; O2-C3-C5-C6 60°; C3-C5-C6-C7 -75°	1.11
4	C1-O2-C3-Br4 70°; O2-C3-C5-C6 -163°; C3-C5-C6-C7 -101°	2.31
5	C1-O2-C3-Br4 70°; O2-C3-C5-C6 -60°; C3-C5-C6-C7 -66°	2.42

### C#CCCN(C)C(=O)CC1CCC1

conformer	shape	energy above the lowest (kcal/mol)
1	C2-C3-C4-N5 63°; C3-C4-N5-C6 -93°; C4-N5-C7-O8 3°; N5-C7-C9-C10 -176°; C7-C9-C10-C11 70°	0.00
2	C2-C3-C4-N5 -59°; C3-C4-N5-C6 -65°; C4-N5-C7-O8 -172°; N5-C7-C9-C10 -178°; C7-C9-C10-C11 70°	0.45
3	C2-C3-C4-N5 59°; C3-C4-N5-C6 64°; C4-N5-C7-O8 168°; N5-C7-C9-C10 -174°; C7-C9-C10-C11 70°	0.58
4	C2-C3-C4-N5 176°; C3-C4-N5-C6 -85°; C4-N5-C7-O8 5°; N5-C7-C9-C10 179°; C7-C9-C10-C11 -175°	0.69
5	C2-C3-C4-N5 -176°; C3-C4-N5-C6 85°; C4-N5-C7-O8 -4°; N5-C7-C9-C10 173°; C7-C9-C10-C11 -70°	0.69